Bond strengths (computed, isolated molecules, 298.15 K, some bonds left out, ±0.02 eV)

COC(=O)CCCO

| bond | radicals formed | bond dissociation enthalpy (eV) |
| --- | --- | --- |
| C-O | [CH3] + [O]C(=O)CCCO | 3.830 |
| C-O | C[O] + O=[C]CCCO | 4.379 |
| C-C | CO[C]=O + [CH2]CCO | 4.134 |
| C-C | [CH2]C(=O)OC + [CH2]CO | 3.796 |
| C-C | [CH2]CC(=O)OC + [CH2]O | 3.812 |
| C-O | [CH2]CCC(=O)OC + [OH] | 4.153 |
| C-H | [CH2]OC(=O)CCCO + [H] | 4.323 |
| C-H | COC(=O)[CH]CCO + [H] | 4.079 |
| C-H | COC(=O)C[CH]CO + [H] | 4.303 |
| C-H | COC(=O)CC[CH]O + [H] | 4.047 |
| O-H | COC(=O)CCC[O] + [H] | 4.561 |

CC(C)Nc1nnon1

| bond | radicals formed | bond dissociation enthalpy (eV) |
| --- | --- | --- |
| C-C | [CH3] + C[CH]Nc1nnon1 | 3.666 |
| C-N | CC(C)[NH] + [c]1nnon1 | 5.009 |
| C-H | [CH2]C(C)Nc1nnon1 + [H] | 4.416 |
| C-H | C[C](C)Nc1nnon1 + [H] | 4.122 |

COC1CC(=O)N(C)C1

| bond | radicals formed | bond dissociation enthalpy (eV) |
| --- | --- | --- |
| C-O | [CH3] + CN1CC([O])CC1=O | 3.650 |
| C-O | C[O] + CN1C[CH]CC1=O | 3.669 |
| C-N | COC1C[N]C(=O)C1 + [CH3] | 4.070 |
| C-H | [CH2]OC1CC(=O)N(C)C1 + [H] | 4.159 |
| C-H | CO[C]1CC(=O)N(C)C1 + [H] | 4.117 |
| C-H | COC1[CH]C(=O)N(C)C1 + [H] | 4.203 |
| C-H | [CH2]N1CC(OC)CC1=O + [H] | 4.039 |
| C-H | COC1[CH]N(C)C(=O)C1 + [H] | 3.988 |

CC1CC(S)C(=O)O1

| bond | radicals formed | bond dissociation enthalpy (eV) |
| --- | --- | --- |
| C-C | [CH3] + O=C1O[CH]CC1S | 3.944 |
| C-S | CC1C[CH]C(=O)O1 + [SH] | 2.978 |
| C-H | [CH2]C1CC(S)C(=O)O1 + [H] | 4.471 |
| C-H | C[C]1CC(S)C(=O)O1 + [H] | 4.186 |
| C-H | CC1[CH]C(S)C(=O)O1 + [H] | 4.305 |
| C-H | CC1C[C](S)C(=O)O1 + [H] | 3.645 |
| S-H | CC1CC([S])C(=O)O1 + [H] | 3.843 |

C=CCNCC(N)=O

| bond | radicals formed | bond dissociation enthalpy (eV) |
| --- | --- | --- |
| C-C | [CH]=C + [CH2]NCC(N)=O | 4.073 |
| C-N | [CH2]C=C + [NH]CC(N)=O | 2.940 |
| C-N | C=CC[NH] + [CH2]C(N)=O | 3.546 |
| C-C | [CH2]NCC=C + N[C]=O | 3.543 |
| C-N | C=CCNC[C]=O + [NH2] | 4.314 |
| C-H | [CH]=CCNCC(N)=O + [H] | 4.827 |
| C-H | C=[C]CNCC(N)=O + [H] | 4.713 |
| C-H | C=C[CH]NCC(N)=O + [H] | 3.408 |
| N-H | C=CC[N]CC(N)=O + [H] | 4.101 |
| C-H | C=CCN[CH]C(N)=O + [H] | 3.765 |
| N-H | C=CCNCC([NH])=O + [H] | 4.974 |

Sc1cnc(S)cn1

| bond | radicals formed | bond dissociation enthalpy (eV) |
| --- | --- | --- |
| C-S | [SH] + Sc1cn[c]cn1 | 3.694 |
| S-H | [S]c1cnc(S)cn1 + [H] | 3.616 |
| C-H | Sc1[c]nc(S)cn1 + [H] | 4.678 |

CC(C)C1=NNCC1

| bond | radicals formed | bond dissociation enthalpy (eV) |
| --- | --- | --- |
| C-C | [CH3] + C[CH]C1=NNCC1 | 3.124 |
| C-C | C[CH]C + [C]1=NNCC1 | 4.459 |
| C-H | [CH2]C(C)C1=NNCC1 + [H] | 4.425 |
| C-H | C[C](C)C1=NNCC1 + [H] | 3.512 |
| N-H | CC(C)C1=N[N]CC1 + [H] | 3.734 |
| C-H | CC(C)C1=NN[CH]C1 + [H] | 3.906 |
| C-H | CC(C)C1=NNC[CH]1 + [H] | 3.558 |

CCC=CS

| bond | radicals formed | bond dissociation enthalpy (eV) |
| --- | --- | --- |
| C-C | [CH3] + [CH2]C=CS | 3.139 |
| C-C | [CH2]C + [CH]=CS | 4.352 |
| C-S | [CH]=CCC + [SH] | 3.772 |
| C-H | [CH2]CC=CS + [H] | 4.410 |
| C-H | C[CH]C=CS + [H] | 3.586 |
| C-H | CC[C]=CS + [H] | 4.687 |
| C-H | CCC=[C]S + [H] | 4.541 |
| S-H | CCC=C[S] + [H] | 3.442 |